One bond to hydrogen stretched or pressed: calculated positions (pm) and forces (nN, ±0.014); atoms in the order of the SMILES, hydrogens last

molecule,bond,relaxed length (pm),length (pm),"force on H, away from its neighbour (nN)",energy above the relaxed shape (zJ)
CP(C)[C@H]1C(=O)N[C@@H]1N,N7–H17,100.8,110.8,-5.262,29
CC[C@H](C=O)[S@@](C)=O,C1–H9,109.0,95.9,10.169,58
CC#C/C=C/C=N\C,C8–H15,108.5,130.2,-6.408,85
FC/C=C\C=N\c1ccc(F)cc1,C4–H17,108.1,129.6,-6.670,88

**CP(C)[C@H]1C(=O)N[C@@H]1N**

Positions:
C1 177.9 -62.9 -94.1
P2 0.5 -69.8 -142.0
C3 -36.4 -243.2 -94.4
C4 -75.1 14.2 4.1
C5 -8.0 -7.8 140.3
O6 21.2 -103.2 207.8
N7 15.0 126.5 155.1
C8 -40.8 164.1 23.2
N9 -151.9 253.8 18.9
H10 214.0 39.9 -97.8
H11 234.9 -120.0 -167.2
H12 195.9 -104.2 5.2
H13 -5.4 -264.2 8.0
H14 -143.3 -261.5 -104.2
H15 15.5 -310.2 -162.9
H16 -182.5 -4.5 3.7
H17 84.0 179.0 224.1
H18 36.0 200.6 -45.0
H19 -123.8 349.3 35.7
H20 -221.5 228.5 87.7

Forces:
C1 0.000 0.032 0.026
P2 0.012 -0.001 0.010
C3 -0.010 0.031 0.027
C4 0.026 0.126 0.094
C5 0.156 -0.077 0.156
O6 -0.025 -0.026 -0.012
N7 3.083 2.437 3.131
C8 -0.052 0.062 -0.086
N9 0.056 0.005 -0.027
H10 -0.009 -0.005 0.003
H11 0.020 -0.025 -0.028
H12 -0.005 -0.003 -0.012
H13 0.001 -0.003 0.004
H14 -0.005 -0.007 -0.009
H15 0.014 -0.014 -0.017
H16 -0.003 0.002 0.008
H17 -3.252 -2.539 -3.266
H18 0.021 0.012 -0.027
H19 0.001 0.006 0.000
H20 -0.024 -0.012 0.030

**CC[C@H](C=O)[S@@](C)=O**

Positions:
C1 175.2 170.0 -23.2
C2 106.5 35.2 -40.5
C3 -44.4 47.2 -27.6
C4 -94.4 60.5 114.1
O5 -24.2 41.2 210.6
S6 -131.2 -93.7 -107.2
C7 -76.9 -223.7 4.4
O8 -276.0 -74.6 -83.1
H9 145.7 232.3 -89.9
H10 283.2 159.6 -32.4
H11 153.7 211.9 74.9
H12 130.7 -6.7 -138.5
H13 142.9 -34.2 35.2
H14 -83.2 131.2 -86.0
H15 -200.8 85.5 124.8
H16 -125.7 -314.2 -30.8
H17 -108.2 -201.3 106.1
H18 31.2 -234.7 -1.9

Forces:
C1 3.050 -6.225 6.711
C2 0.057 -0.165 0.159
C3 0.014 0.041 -0.002
C4 0.020 0.009 -0.010
O5 0.003 -0.004 0.006
S6 0.033 -0.020 -0.010
C7 -0.002 -0.011 -0.024
O8 -0.036 0.007 0.007
H9 -3.156 6.572 -7.089
H10 0.016 -0.101 0.142
H11 0.059 -0.115 0.130
H12 0.003 0.014 0.007
H13 -0.029 -0.017 -0.047
H14 -0.017 -0.004 0.003
H15 -0.022 0.006 0.003
H16 0.011 0.005 0.007
H17 0.007 0.004 0.003
H18 -0.011 0.002 0.001

**CC#C/C=C/C=N\C**

Positions:
C1 24.4 325.6 -252.1
C2 55.4 206.4 -174.0
C3 79.5 107.4 -108.8
C4 110.5 -9.1 -33.7
C5 23.0 -72.7 46.3
C6 63.0 -192.2 119.9
N7 -7.9 -263.3 198.8
C8 -146.5 -223.7 220.9
H9 110.7 357.1 -310.5
H10 -4.6 407.7 -186.7
H11 -57.9 306.0 -320.4
H12 211.3 -48.0 -42.8
H13 -77.8 -34.9 56.1
H14 166.1 -224.0 105.1
H15 -200.6 -306.5 305.6
H16 -204.1 -226.7 128.3
H17 -153.5 -122.8 262.3

Forces:
C1 0.062 0.022 0.029
C2 -0.011 -0.012 0.010
C3 -0.012 0.022 -0.023
C4 0.041 0.008 -0.028
C5 -0.001 -0.002 0.016
C6 -0.048 0.053 -0.024
N7 -0.336 -0.111 0.205
C8 -1.960 -3.600 3.581
H9 -0.021 -0.013 0.018
H10 0.006 -0.007 -0.005
H11 -0.037 -0.010 -0.033
H12 -0.012 0.004 0.008
H13 -0.019 0.002 0.000
H14 0.002 -0.012 0.010
H15 2.586 4.118 -4.175
H16 -0.135 -0.246 0.173
H17 -0.107 -0.213 0.238

**FC/C=C\C=N\c1ccc(F)cc1**

Positions:
F1 144.7 -425.2 121.7
C2 88.1 -299.6 103.0
C3 -55.4 -306.0 142.8
C4 -147.6 -210.3 124.6
C5 -122.2 -80.9 62.8
N6 -3.7 -41.8 33.4
C7 11.2 82.8 -30.9
C8 116.9 164.5 9.2
C9 136.5 288.6 -49.9
C10 51.1 327.9 -151.4
F11 70.3 447.4 -209.7
C12 -52.3 247.7 -196.0
C13 -72.3 124.5 -134.9
H14 100.0 -271.6 -1.5
H15 143.6 -227.9 163.3
H16 -84.6 -398.7 190.8
H17 -269.1 -232.5 163.9
H18 -208.8 -17.0 43.9
H19 182.4 130.0 87.9
H20 216.8 353.9 -19.1
H21 -114.9 281.3 -277.3
H22 -150.8 59.1 -170.0

Forces:
F1 -0.027 0.014 0.007
C2 0.079 0.073 -0.064
C3 -0.475 -0.116 0.165
C4 -5.498 -1.148 1.831
C5 -0.318 0.133 0.010
N6 -0.007 -0.130 0.101
C7 -0.046 0.009 -0.051
C8 0.018 0.034 -0.019
C9 -0.012 -0.038 0.017
C10 0.016 0.057 -0.012
F11 0.005 -0.038 0.007
C12 -0.038 -0.026 -0.001
C13 0.059 0.024 0.053
H14 0.007 -0.005 0.009
H15 -0.004 -0.014 0.010
H16 0.031 0.027 -0.022
H17 6.243 1.180 -2.030
H18 -0.004 -0.016 0.002
H19 0.005 0.001 0.005
H20 -0.007 -0.002 -0.004
H21 0.008 -0.001 0.007
H22 -0.037 -0.016 -0.022